# Torsional energies of C/N=C/CC(C)(C)C, computed (isolated molecules, the rest relaxed at each angle, atoms numbered as in the SMILES, hydrogens last, machine-learned potential, ±0.004 eV)

| N2-C3-C4-C5 angle (degrees) | torsional energy (eV) |
| --- | --- |
| -150 | 0.041 |
| -120 | 0.001 |
| -90 | 0.015 |
| -60 | 0.084 |
| -30 | 0.076 |
| 0 | 0.046 |
| 30 | 0.076 |
| 60 | 0.084 |
| 90 | 0.015 |
| 120 | 0.001 |
| 150 | 0.041 |
| 180 | 0.079 |